Tautomeric equilibria, calculated (gas phase, 298.15 K, from a machine-learned potential, ±0.6 kcal/mol)

{"tautomer_a": "C=C(O)C=C(O)CC(=O)CC(=O)OC", "tautomer_b": "COC(=O)CC(=O)C=C(O)CC(C)=O", "delta_h_a_to_b_kcal_per_mol": -16.5, "delta_g_a_to_b_kcal_per_mol": -17.5}
{"tautomer_a": "COC(O)=CC(=O)C=C(O)CC(C)=O", "tautomer_b": "COC(=O)CC(=O)C=C(O)CC(C)=O", "delta_h_a_to_b_kcal_per_mol": -5.1, "delta_g_a_to_b_kcal_per_mol": -6.2}
{"tautomer_a": "COC(=O)C=C(O)CC(=O)CC(C)=O", "tautomer_b": "COC(=O)CC(=O)C=C(O)CC(C)=O", "delta_h_a_to_b_kcal_per_mol": 1.0, "delta_g_a_to_b_kcal_per_mol": 0.7}
{"tautomer_a": "COC(O)=CC(=O)C=C(O)C=C(C)O", "tautomer_b": "COC(=O)CC(=O)C=C(O)CC(C)=O", "delta_h_a_to_b_kcal_per_mol": -6.4, "delta_g_a_to_b_kcal_per_mol": -8.7}
{"tautomer_a": "COC(=O)CC(=O)CC(=O)OC(C)=O", "tautomer_b": "COC(=O)CC(=O)C=C(O)OC(C)=O", "delta_h_a_to_b_kcal_per_mol": 5.5, "delta_g_a_to_b_kcal_per_mol": 5.8}
{"tautomer_a": "COC(=O)C=C(O)C=C(O)OC(C)=O", "tautomer_b": "COC(=O)CC(=O)C=C(O)OC(C)=O", "delta_h_a_to_b_kcal_per_mol": -2.4, "delta_g_a_to_b_kcal_per_mol": -2.9}
{"tautomer_a": "COC(=O)C=C(O)CC(=O)OC(C)=O", "tautomer_b": "COC(=O)CC(=O)C=C(O)OC(C)=O", "delta_h_a_to_b_kcal_per_mol": 6.7, "delta_g_a_to_b_kcal_per_mol": 6.5}
{"tautomer_a": "C=C(O)OC(=O)CC(=O)CC(=O)OC", "tautomer_b": "COC(=O)CC(=O)C=C(O)OC(C)=O", "delta_h_a_to_b_kcal_per_mol": -12.9, "delta_g_a_to_b_kcal_per_mol": -13.5}
{"tautomer_a": "COC(O)=CC(O)=CC(=O)c1ccc(F)cc1", "tautomer_b": "COC(=O)CC(=O)C=C(O)c1ccc(F)cc1", "delta_h_a_to_b_kcal_per_mol": -11.9, "delta_g_a_to_b_kcal_per_mol": -12.6}
{"tautomer_a": "COC(=O)C=C(O)C=C(O)c1ccc(F)cc1", "tautomer_b": "COC(=O)CC(=O)C=C(O)c1ccc(F)cc1", "delta_h_a_to_b_kcal_per_mol": -2.4, "delta_g_a_to_b_kcal_per_mol": -2.9}
{"tautomer_a": "COC(=O)C=C(O)CC(=O)c1ccc(F)cc1", "tautomer_b": "COC(=O)CC(=O)C=C(O)c1ccc(F)cc1", "delta_h_a_to_b_kcal_per_mol": -1.5, "delta_g_a_to_b_kcal_per_mol": -1.7}
{"tautomer_a": "COC(=O)CC(=O)CC(=O)c1ccc(F)cc1", "tautomer_b": "COC(=O)CC(=O)C=C(O)c1ccc(F)cc1", "delta_h_a_to_b_kcal_per_mol": -2.6, "delta_g_a_to_b_kcal_per_mol": -2.0}
{"tautomer_a": "COC(O)=CC(=O)CC=O", "tautomer_b": "COC(=O)CC(=O)C=CO", "delta_h_a_to_b_kcal_per_mol": -10.7, "delta_g_a_to_b_kcal_per_mol": -10.9}
{"tautomer_a": "COC(O)=CC(=O)C=CO", "tautomer_b": "COC(=O)CC(=O)C=CO", "delta_h_a_to_b_kcal_per_mol": -5.3, "delta_g_a_to_b_kcal_per_mol": -6.4}
{"tautomer_a": "COC(=O)CC(=O)CC=O", "tautomer_b": "COC(=O)CC(=O)C=CO", "delta_h_a_to_b_kcal_per_mol": -3.4, "delta_g_a_to_b_kcal_per_mol": -2.3}
{"tautomer_a": "COC(=O)C=C(O)C=CO", "tautomer_b": "COC(=O)CC(=O)C=CO", "delta_h_a_to_b_kcal_per_mol": -5.3, "delta_g_a_to_b_kcal_per_mol": -5.5}